## Bonds broken and formed (calculated, gas phase, 298.15 K, bond dissociation enthalpies in kJ/mol, ±2 kJ/mol)

ClCC1COOO1 + N (ammonia) → NCl + CC1COOO1
Broken: Cl-C in ClCC1COOO1 355, N-H in N (ammonia) 449
Formed: Cl-N in NCl 256, C-H in CC1COOO1 430
ΔH = 804 - 686 = 118 kJ/mol

CCC1CC1C(F)(F)F + N (ammonia) → NC(F)(F)F + CCC1CC1 (ethylcyclopropane)
Broken: C-C in CCC1CC1C(F)(F)F 462, N-H in N (ammonia) 449
Formed: C-N in NC(F)(F)F 436, C-H in CCC1CC1 (ethylcyclopropane) 455
ΔH = 911 - 891 = 20 kJ/mol

C=CC=CCN + F (hydrogen fluoride) → NCC=CC=CF + [H][H] (hydrogen)
Broken: C-H in C=CC=CCN 467, F-H in F (hydrogen fluoride) 570
Formed: C-F in NCC=CC=CF 521, H-H in [H][H] (hydrogen) 435
ΔH = 1037 - 956 = 81 kJ/mol

N#CCc1cccs1 (2-cyanomethylthiophene) + C (methane) → Cc1cccs1 (2-methylthiophene) + CC#N (acetonitrile)
Broken: C-C in N#CCc1cccs1 (2-cyanomethylthiophene) 412, C-H in C (methane) 438
Formed: C-C in Cc1cccs1 (2-methylthiophene) 453, C-H in CC#N (acetonitrile) 403
ΔH = 850 - 856 = -6 kJ/mol